Calculated bond strengths (gas phase, 298.15 K, ±1.9 kJ/mol)

COCCC(=O)CCO

bond: radicals formed | bond dissociation enthalpy (kJ/mol)
O-H: COCCC(=O)CC[O] + hydrogen atom, [H] | 452
C-H: [CH2]OCCC(=O)CCO + hydrogen atom, [H] | 405
C-O: [CH2]CC(=O)CCOC + hydroxyl radical, [OH] | 403
C-H: COCCC(=O)C[CH]O + hydrogen atom, [H] | 397
C-H: CO[CH]CC(=O)CCO + hydrogen atom, [H] | 397
C-H: COCCC(=O)[CH]CO + hydrogen atom, [H] | 392
C-H: COC[CH]C(=O)CCO + hydrogen atom, [H] | 390
C-C: COCC[C]=O + [CH2]CO | 364
C-O: methoxy radical, C[O] + [CH2]CC(=O)CCO | 360
C-C: [CH2]COC + O=[C]CCO | 360
C-O: methyl radical, [CH3] + [O]CCC(=O)CCO | 354
C-C: [CH2]C(=O)CCOC + [CH2]O | 350
C-C: [CH2]OC + [CH2]C(=O)CCO | 340

C#CCCC#CBr

C-H: [C]#CCCC#CBr + hydrogen atom, [H] | 558
C-C: [C]#C + [CH2]CC#CBr | 526
C-C: C#CC[CH2] + [C]#CBr | 522
C-Br: [C]#CCCC#C + bromine atom, [Br] | 400
C-H: C#C[CH]CC#CBr + hydrogen atom, [H] | 378
C-H: C#CC[CH]C#CBr + hydrogen atom, [H] | 376
C-C: C#C[CH2] + [CH2]C#CBr | 281

CN(C)C(=O)CB(O)O

B-O: CN(C)C(=O)C[B]O + hydroxyl radical, [OH] | 630
O-H: CN(C)C(=O)CB([O])O + hydrogen atom, [H] | 488
C-B: [CH2]C(=O)N(C)C + O[B]O | 449
C-H: CN(C)C(=O)[CH]B(O)O + hydrogen atom, [H] | 394
C-N: C[N]C + O=[C]CB(O)O | 391
C-H: [CH2]N(C)C(=O)CB(O)O + hydrogen atom, [H] | 386
C-N: methyl radical, [CH3] + C[N]C(=O)CB(O)O | 377
C-C: CN(C)[C]=O + [CH2]B(O)O | 366

CC#CC=CC=CBr

C-C: [C]#CC + [CH]=CC=CBr | 585
C-C: methyl radical, [CH3] + [C]#CC=CC=CBr | 509
C-C: [CH]=CC#CC + [CH]=CBr | 497
C-H: CC#CC=CC=[C]Br + hydrogen atom, [H] | 457
C-H: CC#CC=[C]C=CBr + hydrogen atom, [H] | 437
C-H: CC#C[C]=CC=CBr + hydrogen atom, [H] | 426
C-H: CC#CC=C[C]=CBr + hydrogen atom, [H] | 413
C-H: [CH2]C#CC=CC=CBr + hydrogen atom, [H] | 360
C-Br: [CH]=CC=CC#CC + bromine atom, [Br] | 341

Sc1ccnc(Cl)n1

C-H: Sc1[c]cnc(Cl)n1 + hydrogen atom, [H] | 485
C-H: Sc1c[c]nc(Cl)n1 + hydrogen atom, [H] | 452
C-Cl: Sc1ccn[c]n1 + chlorine atom, [Cl] | 391
S-H: [S]c1ccnc(Cl)n1 + hydrogen atom, [H] | 376
C-S: sulfanyl radical, [SH] + Clc1n[c]ccn1 | 360

COC(CC#N)OC

C-C: [CH2]C(OC)OC + [C]#N | 505
C-H: [CH2]OC(CC#N)OC + hydrogen atom, [H] | 405
C-H: CO[C](CC#N)OC + hydrogen atom, [H] | 403
C-H: COC([CH]C#N)OC + hydrogen atom, [H] | 395
C-O: methoxy radical, C[O] + CO[CH]CC#N | 371
C-O: methyl radical, [CH3] + COC([O])CC#N | 353
C-C: CO[CH]OC + [CH2]C#N | 340